## Vibrations of C[P@](CB(O)O)c1cccc(Br)c1O, C8H11BBrO3P, calculated (gas phase, harmonic)

Frequencies (harmonic, cm-1): 36, 43, 74, 105, 124, 130, 171, 221, 224, 253, 266, 276, 299, 317, 360, 385, 438, 470, 517, 536, 548, 553, 586, 602, 638, 699, 731, 742, 751, 775, 787, 820, 840, 901, 916, 919, 980, 1037, 1058, 1077, 1094, 1104, 1157, 1167, 1210, 1263, 1282, 1324, 1362, 1365, 1427, 1447, 1468, 1477, 1480, 1497, 1609, 1630, 3036, 3056, 3116, 3125, 3133, 3196, 3212, 3219, 3731, 3846, 3847
Zero-point energy: 491 kJ/mol
Entropy at 298.15 K (vibrations below 60 cm^-1 counted as 60): 512.0 J/(mol K)
Rotational constants (GHz): 0.809, 0.282, 0.255